# Calculated geometry and vibrations (isolated molecules, Å, at the energy minimum)

## C=C[C@H](S/C=C/CO)[Si](C)(C)C, C9H18OSSi

30
C9H18OSSi
C 1.5672 -1.1472 1.8852
C 0.6110 -0.3031 1.4921
C -0.1720 -0.4431 0.2302
S -0.0603 1.0569 -0.7884
C 1.6550 1.0914 -1.1322
C 2.1913 1.7384 -2.1716
C 3.6687 1.8275 -2.3762
O 4.1445 3.1657 -2.2727
Si -2.0087 -0.8083 0.5773
C -2.7180 0.5681 1.6164
C -2.0730 -2.4297 1.4954
C -2.9134 -0.9404 -1.0469
H 1.8477 -1.9992 1.2790
H 2.0828 -1.0107 2.8248
H 0.3602 0.5507 2.1131
H 0.2120 -1.2826 -0.3578
H 2.2823 0.5752 -0.4123
H 1.5599 2.2570 -2.8841
H 3.9398 1.5080 -3.3811
H 4.1803 1.1743 -1.6633
H 3.8413 3.5118 -1.4307
H -3.7805 0.3981 1.7972
H -2.2230 0.6324 2.5862
H -2.6126 1.5334 1.1196
H -3.1037 -2.6934 1.7373
H -1.6547 -3.2386 0.8944
H -1.5088 -2.3783 2.4267
H -2.9059 0.0072 -1.5852
H -2.4563 -1.6929 -1.6910
H -3.9530 -1.2285 -0.8813

Vibrational wavenumbers, cm⁻¹: 23, 25, 40, 65, 78, 97, 131, 137, 144, 158, 163, 180, 202, 207, 233, 255, 259, 300, 319, 327, 390, 419, 484, 598, 648, 679, 682, 704, 715, 762, 784, 797, 819, 835, 867, 868, 884, 924, 958, 960, 977, 1021, 1054, 1110, 1124, 1135, 1196, 1247, 1274, 1290, 1291, 1298, 1309, 1320, 1361, 1422, 1453, 1456, 1459, 1460, 1468, 1469, 1477, 1514, 1659, 1672, 3019, 3028, 3028, 3028, 3029, 3096, 3108, 3110, 3111, 3115, 3119, 3120, 3139, 3143, 3150, 3162, 3235, 3833
Zero-point energy: 653 kJ/mol
Entropy at 298.15 K (vibrations below 60 cm^-1 counted as 60): 569.2 J/(mol K)
Rotational constants (GHz): 1.306, 0.303, 0.274

## C=C[C@H](S/C=C\CO)[Si](C)(C)C, C9H18OSSi

30
C9H18OSSi
C 1.6292 -0.7754 2.2508
C 1.1413 -0.6781 1.0128
C 0.2780 0.4392 0.5319
S -1.2570 -0.1755 -0.2168
C -1.9444 -1.0453 1.1418
C -2.8699 -2.0048 1.0376
C -3.3992 -2.5525 -0.2468
O -3.4137 -3.9753 -0.2433
Si 1.1848 1.5262 -0.7430
C 2.6356 2.2981 0.1374
C 1.7657 0.4562 -2.1555
C 0.0168 2.8450 -1.3526
H 1.3987 -0.0344 3.0055
H 2.2725 -1.5949 2.5363
H 1.3773 -1.4437 0.2809
H 0.0095 1.0907 1.3700
H -1.5971 -0.7156 2.1133
H -3.2716 -2.4375 1.9461
H -2.8175 -2.1686 -1.0898
H -4.4365 -2.2550 -0.3961
H -2.5173 -4.2720 -0.0739
H 2.3062 2.9222 0.9694
H 3.2058 2.9292 -0.5462
H 3.3068 1.5363 0.5341
H 2.2646 1.0649 -2.9115
H 2.4752 -0.2999 -1.8175
H 0.9296 -0.0547 -2.6343
H -0.3647 3.4443 -0.5247
H -0.8384 2.4140 -1.8731
H 0.5300 3.5168 -2.0427

Vibrational wavenumbers, cm⁻¹: 18, 27, 36, 64, 75, 82, 135, 141, 155, 159, 166, 178, 194, 203, 225, 262, 274, 290, 320, 335, 404, 486, 578, 597, 647, 681, 682, 703, 705, 715, 758, 770, 793, 822, 867, 868, 884, 922, 947, 959, 959, 1019, 1060, 1077, 1118, 1135, 1197, 1238, 1244, 1289, 1291, 1298, 1319, 1347, 1384, 1423, 1453, 1456, 1459, 1460, 1468, 1469, 1477, 1507, 1656, 1673, 3022, 3023, 3029, 3029, 3029, 3090, 3109, 3110, 3111, 3116, 3119, 3119, 3140, 3151, 3158, 3177, 3236, 3836
Zero-point energy: 653 kJ/mol
Entropy at 298.15 K (vibrations below 60 cm^-1 counted as 60): 568.2 J/(mol K)
Rotational constants (GHz): 1.177, 0.340, 0.306